Conformers (computed, isolated molecules, atoms numbered as in the SMILES, hydrogens last, ±0.1 kcal/mol)

**CC#CCC(=O)OC(=O)CCCl**

conformer	shape	relative energy (kcal/mol)
1	C3-C4-C5-O6 142°; C4-C5-O7-C8 -45°; C5-O7-C8-O9 -17°; O7-C8-C10-C11 -170°; C8-C10-C11-Cl12 74°	0.00
2	C3-C4-C5-O6 144°; C4-C5-O7-C8 -41°; C5-O7-C8-O9 -27°; O7-C8-C10-C11 -178°; C8-C10-C11-Cl12 176°	0.09
3	C3-C4-C5-O6 -145°; C4-C5-O7-C8 43°; C5-O7-C8-O9 24°; O7-C8-C10-C11 180°; C8-C10-C11-Cl12 -177°	0.14
4	C3-C4-C5-O6 -142°; C4-C5-O7-C8 44°; C5-O7-C8-O9 20°; O7-C8-C10-C11 -159°; C8-C10-C11-Cl12 72°	0.74
5	C3-C4-C5-O6 134°; C4-C5-O7-C8 -53°; C5-O7-C8-O9 -8°; O7-C8-C10-C11 -67°; C8-C10-C11-Cl12 -72°	1.14

**CC#CCC(=O)OC(=O)CNC(C)=O**

conformer	shape	relative energy (kcal/mol)
1	C3-C4-C5-O6 -145°; C4-C5-O7-C8 45°; C5-O7-C8-O9 22°; O7-C8-C10-N11 -176°; C8-C10-N11-C12 -103°	0.00
2	C3-C4-C5-O6 144°; C4-C5-O7-C8 -43°; C5-O7-C8-O9 -24°; O7-C8-C10-N11 -180°; C8-C10-N11-C12 113°	0.05
3	C3-C4-C5-O6 141°; C4-C5-O7-C8 -42°; C5-O7-C8-O9 -21°; O7-C8-C10-N11 175°; C8-C10-N11-C12 -89°	2.54
4	C3-C4-C5-O6 19°; C4-C5-O7-C8 168°; C5-O7-C8-O9 133°; O7-C8-C10-N11 -16°; C8-C10-N11-C12 -68°	2.67